Conformers, calculated (gas phase, atoms numbered as in the SMILES, hydrogens last, from a machine-learned potential, ±0.4 kJ/mol)

**NCC(=O)/C=C/CS**

conformer: shape | ΔE (kJ/mol)
1: H9-N1-C2-C3 -58°; N1-C2-C3-O4 0°; C2-C3-C5-C6 1°; C5-C6-C7-S8 118°; C6-C7-S8-H17 -61° | 0.00
2: H9-N1-C2-C3 58°; N1-C2-C3-O4 0°; C2-C3-C5-C6 -179°; C5-C6-C7-S8 -117°; C6-C7-S8-H17 59° | 0.78
3: H9-N1-C2-C3 -56°; N1-C2-C3-O4 0°; C2-C3-C5-C6 -176°; C5-C6-C7-S8 -112°; C6-C7-S8-H17 -65° | 4.30
4: H9-N1-C2-C3 55°; N1-C2-C3-O4 -1°; C2-C3-C5-C6 1°; C5-C6-C7-S8 115°; C6-C7-S8-H17 69° | 4.69
5: H9-N1-C2-C3 55°; N1-C2-C3-O4 -2°; C2-C3-C5-C6 -1°; C5-C6-C7-S8 -2°; C6-C7-S8-H17 66° | 5.71

17
NCC(=O)/C=C/CS conformer 1, 0.00 kJ/mol
N 0.559 2.467 2.092
C 0.079 1.516 1.114
C 1.134 0.561 0.567
O 2.288 0.626 0.944
C 0.739 -0.453 -0.434
C -0.500 -0.593 -0.919
C -0.880 -1.635 -1.912
S -2.118 -2.782 -1.232
H 0.974 1.967 2.868
H 1.318 3.003 1.692
H -0.364 2.054 0.274
H -0.727 0.923 1.551
H 1.543 -1.100 -0.767
H -1.303 0.048 -0.574
H -0.011 -2.187 -2.263
H -1.374 -1.187 -2.773
H -1.357 -3.227 -0.226

17
NCC(=O)/C=C/CS conformer 2, 0.78 kJ/mol
N -2.935 0.836 1.712
C -2.041 -0.034 0.983
C -0.803 0.624 0.398
O -0.583 1.809 0.544
C 0.110 -0.273 -0.355
C 1.244 0.183 -0.897
C 2.205 -0.671 -1.642
S 3.820 -0.745 -0.806
H -3.241 1.584 1.103
H -2.421 1.296 2.452
H -1.706 -0.848 1.632
H -2.580 -0.516 0.163
H -0.170 -1.316 -0.452
H 1.495 1.230 -0.768
H 2.429 -0.239 -2.617
H 1.818 -1.676 -1.793
H 3.357 -1.245 0.345

17
NCC(=O)/C=C/CS conformer 3, 4.30 kJ/mol
N 0.086 -1.958 2.955
C 0.495 -0.855 2.117
C -0.069 -0.844 0.706
O -0.820 -1.714 0.314
C 0.351 0.295 -0.149
C -0.135 0.449 -1.383
C 0.220 1.572 -2.292
S -1.191 2.686 -2.595
H -0.924 -1.985 3.000
H 0.352 -2.829 2.513
H 0.218 0.091 2.589
H 1.585 -0.834 2.038
H 1.054 1.009 0.266
H -0.845 -0.286 -1.745
H 0.587 1.206 -3.249
H 0.989 2.205 -1.852
H -1.954 1.792 -3.232

17
NCC(=O)/C=C/CS conformer 4, 4.69 kJ/mol
N 1.766 -1.731 -2.162
C 1.029 -0.794 -1.343
C 0.102 -1.425 -0.310
O 0.002 -2.634 -0.221
C -0.682 -0.550 0.588
C -0.657 0.787 0.552
C -1.443 1.654 1.474
S -0.374 2.630 2.580
H 1.116 -2.362 -2.613
H 2.330 -2.323 -1.565
H 1.731 -0.140 -0.822
H 0.431 -0.146 -1.987
H -1.300 -1.075 1.306
H -0.031 1.302 -0.168
H -2.066 1.051 2.133
H -2.090 2.336 0.925
H 0.136 3.424 1.632

**NCC(=O)/C=C\CS**

1: H9-N1-C2-C3 -61°; N1-C2-C3-O4 -2°; C2-C3-C5-C6 -167°; C5-C6-C7-S8 -92°; C6-C7-S8-H17 72° | 0.00
2: H9-N1-C2-C3 58°; N1-C2-C3-O4 1°; C2-C3-C5-C6 178°; C5-C6-C7-S8 -112°; C6-C7-S8-H17 -65° | 6.04
3: H9-N1-C2-C3 168°; N1-C2-C3-O4 148°; C2-C3-C5-C6 166°; C5-C6-C7-S8 95°; C6-C7-S8-H17 -71° | 7.50
4: H9-N1-C2-C3 -58°; N1-C2-C3-O4 0°; C2-C3-C5-C6 -165°; C5-C6-C7-S8 129°; C6-C7-S8-H17 168° | 9.30

17
NCC(=O)/C=C\CS conformer 1, 0.00 kJ/mol
N 0.533 3.075 0.333
C 0.502 1.983 -0.612
C 0.177 0.613 -0.039
O -0.002 0.454 1.155
C 0.128 -0.491 -1.022
C -0.382 -1.710 -0.789
C -1.014 -2.181 0.477
S 0.213 -2.980 1.562
H -0.377 3.172 0.766
H 1.163 2.844 1.091
H 1.472 1.902 -1.112
H -0.219 2.198 -1.404
H 0.539 -0.277 -2.001
H -0.324 -2.438 -1.589
H -1.483 -1.375 1.029
H -1.750 -2.953 0.264
H 0.824 -1.836 1.891

17
NCC(=O)/C=C\CS conformer 2, 6.04 kJ/mol
N -2.657 0.237 -2.006
C -1.578 -0.596 -1.529
C -0.730 -0.009 -0.409
O -0.975 1.090 0.049
C 0.379 -0.881 0.048
C 1.293 -0.590 0.985
C 1.418 0.669 1.771
S 2.920 1.584 1.297
H -2.279 1.119 -2.330
H -3.260 0.479 -1.231
H -0.908 -0.845 -2.356
H -1.976 -1.551 -1.175
H 0.447 -1.841 -0.449
H 2.051 -1.340 1.189
H 0.593 1.344 1.575
H 1.462 0.455 2.837
H 3.800 0.676 1.735

17
NCC(=O)/C=C\CS conformer 3, 7.50 kJ/mol
N 2.033 1.802 0.334
C 2.067 0.348 0.410
C 0.722 -0.278 0.085
O 0.679 -1.365 -0.464
C -0.484 0.453 0.522
C -1.726 0.194 0.083
C -2.115 -0.811 -0.947
S -2.600 -2.388 -0.174
H 2.866 2.197 0.746
H 2.008 2.108 -0.629
H 2.290 0.066 1.442
H 2.806 -0.141 -0.229
H -0.327 1.248 1.236
H -2.540 0.763 0.517
H -1.318 -1.009 -1.654
H -3.002 -0.477 -1.483
H -1.357 -2.708 0.204

17
NCC(=O)/C=C\CS conformer 4, 9.30 kJ/mol
N -2.620 -1.076 1.731
C -1.357 -0.380 1.800
C -0.491 -0.445 0.551
O -0.861 -1.045 -0.439
C 0.810 0.261 0.657
C 1.614 0.600 -0.360
C 1.384 0.346 -1.812
S 1.625 1.926 -2.696
H -3.164 -0.709 0.960
H -2.454 -2.047 1.498
H -0.765 -0.772 2.632
H -1.527 0.675 2.033
H 1.107 0.545 1.659
H 2.530 1.132 -0.122
H 2.132 -0.361 -2.172
H 0.395 -0.054 -1.995
H 1.643 1.402 -3.926

**NCC(=O)/C=C/C[N+](=O)[O-]**

1: H11-N1-C2-C3 58°; N1-C2-C3-O4 0°; C2-C3-C5-C6 180°; C5-C6-C7-N8 0°; C6-C7-N8-O9 88° | 0.00
2: H11-N1-C2-C3 -59°; N1-C2-C3-O4 -1°; C2-C3-C5-C6 0°; C5-C6-C7-N8 124°; C6-C7-N8-O9 46° | 0.42
3: H11-N1-C2-C3 54°; N1-C2-C3-O4 -1°; C2-C3-C5-C6 -175°; C5-C6-C7-N8 -120°; C6-C7-N8-O9 -63° | 1.15
4: H11-N1-C2-C3 -58°; N1-C2-C3-O4 0°; C2-C3-C5-C6 1°; C5-C6-C7-N8 0°; C6-C7-N8-O9 87° | 5.41

18
NCC(=O)/C=C/C[N+](=O)[O-] conformer 1, 0.00 kJ/mol
N -2.349 0.582 2.729
C -1.253 0.812 1.819
C -1.005 -0.268 0.784
O -1.690 -1.267 0.718
C 0.133 -0.022 -0.146
C 0.432 -0.916 -1.088
C 1.535 -0.808 -2.087
N 2.289 0.466 -1.911
O 3.226 0.457 -1.130
O 1.890 1.440 -2.531
H -2.199 -0.288 3.225
H -3.201 0.444 2.202
H -0.325 0.949 2.381
H -1.408 1.752 1.281
H 0.697 0.895 -0.027
H -0.171 -1.814 -1.154
H 2.254 -1.614 -1.965
H 1.144 -0.799 -3.101

18
NCC(=O)/C=C/C[N+](=O)[O-] conformer 2, 0.42 kJ/mol
N -2.385 2.063 1.522
C -1.521 1.038 0.982
C -0.722 1.447 -0.248
O -0.838 2.553 -0.735
C 0.216 0.474 -0.860
C 0.413 -0.768 -0.411
C 1.350 -1.711 -1.082
N 2.378 -2.223 -0.111
O 1.971 -2.599 0.976
O 3.537 -2.246 -0.486
H -1.830 2.870 1.777
H -3.009 2.392 0.797
H -0.822 0.709 1.754
H -2.118 0.161 0.723
H 0.750 0.847 -1.727
H -0.108 -1.147 0.458
H 0.836 -2.606 -1.431
H 1.900 -1.255 -1.897

18
NCC(=O)/C=C/C[N+](=O)[O-] conformer 3, 1.15 kJ/mol
N 1.285 -0.781 -3.439
C 1.106 0.052 -2.274
C 0.102 -0.442 -1.249
O -0.532 -1.463 -1.410
C -0.058 0.405 -0.033
C -0.842 0.017 0.973
C -1.039 0.836 2.203
N -0.596 0.054 3.407
O -1.213 -0.968 3.652
O 0.349 0.490 4.044
H 0.385 -0.955 -3.869
H 1.622 -1.692 -3.154
H 2.064 0.186 -1.764
H 0.795 1.055 -2.579
H 0.493 1.338 0.014
H -1.368 -0.927 0.907
H -2.094 1.044 2.374
H -0.457 1.750 2.198

18
NCC(=O)/C=C/C[N+](=O)[O-] conformer 4, 5.41 kJ/mol
N -0.207 -0.829 -3.422
C -0.162 -0.168 -2.137
C 0.035 -1.093 -0.942
O 0.142 -2.292 -1.092
C 0.097 -0.516 0.423
C -0.025 0.786 0.683
C 0.023 1.412 2.042
N 0.222 0.380 3.098
O 1.372 0.072 3.364
O -0.780 -0.109 3.594
H 0.649 -1.351 -3.559
H -0.939 -1.528 -3.413
H 0.644 0.568 -2.139
H -1.087 0.393 -1.988
H 0.248 -1.244 1.211
H -0.177 1.498 -0.119
H 0.857 2.104 2.124
H -0.912 1.916 2.273

**NCC(=O)/C=C\C[N+](=O)[O-]**

1: H11-N1-C2-C3 -55°; N1-C2-C3-O4 1°; C2-C3-C5-C6 179°; C5-C6-C7-N8 -180°; C6-C7-N8-O9 31° | 0.00
2: H11-N1-C2-C3 55°; N1-C2-C3-O4 -1°; C2-C3-C5-C6 174°; C5-C6-C7-N8 -172°; C6-C7-N8-O9 -28° | 0.11
3: H11-N1-C2-C3 58°; N1-C2-C3-O4 0°; C2-C3-C5-C6 -179°; C5-C6-C7-N8 178°; C6-C7-N8-O9 -90° | 2.69

18
NCC(=O)/C=C\C[N+](=O)[O-] conformer 1, 0.00 kJ/mol
N 2.922 1.962 -0.022
C 2.188 0.990 0.754
C 0.894 0.489 0.139
O 0.516 0.869 -0.954
C 0.120 -0.484 0.943
C -1.045 -1.008 0.544
C -1.704 -0.714 -0.762
N -3.003 -1.455 -0.899
O -3.644 -1.693 0.112
O -3.348 -1.733 -2.035
H 3.099 1.591 -0.947
H 2.347 2.781 -0.169
H 1.953 1.404 1.738
H 2.818 0.117 0.947
H 0.523 -0.770 1.905
H -1.570 -1.695 1.194
H -1.104 -0.988 -1.623
H -1.962 0.338 -0.866

18
NCC(=O)/C=C\C[N+](=O)[O-] conformer 2, 0.11 kJ/mol
N 1.857 -1.168 2.754
C 1.552 0.009 1.976
C 0.525 -0.168 0.872
O -0.000 -1.243 0.652
C 0.206 1.041 0.081
C -0.594 1.035 -0.993
C -1.260 -0.179 -1.547
N -1.932 0.108 -2.860
O -2.332 1.240 -3.079
O -2.067 -0.844 -3.610
H 2.150 -1.915 2.138
H 1.017 -1.505 3.205
H 2.465 0.397 1.516
H 1.197 0.806 2.635
H 0.652 1.976 0.396
H -0.797 1.960 -1.513
H -0.584 -1.008 -1.725
H -2.054 -0.543 -0.897

18
NCC(=O)/C=C\C[N+](=O)[O-] conformer 3, 2.69 kJ/mol
N -1.231 -3.121 -1.069
C -0.463 -2.467 -0.036
C -0.273 -0.969 -0.196
O -0.735 -0.362 -1.143
C 0.505 -0.293 0.866
C 0.741 1.024 0.878
C 0.261 1.986 -0.166
N 0.699 3.357 0.230
O -0.065 4.010 0.924
O 1.808 3.716 -0.135
H -0.795 -2.961 -1.967
H -2.144 -2.691 -1.135
H 0.529 -2.920 0.032
H -0.930 -2.638 0.938
H 0.896 -0.904 1.669
H 1.319 1.444 1.691
H 0.696 1.783 -1.140
H -0.821 2.005 -0.241

**NCC(=O)/C=C/Cc1ccccc1**

1: H14-N1-C2-C3 -56°; N1-C2-C3-O4 0°; C2-C3-C5-C6 180°; C5-C6-C7-C8 0°; C6-C7-C8-C9 -88° | 0.00
2: H14-N1-C2-C3 -63°; N1-C2-C3-O4 -3°; C2-C3-C5-C6 -3°; C5-C6-C7-C8 -121°; C6-C7-C8-C9 -118° | 2.03
3: H14-N1-C2-C3 57°; N1-C2-C3-O4 1°; C2-C3-C5-C6 0°; C5-C6-C7-C8 0°; C6-C7-C8-C9 89° | 2.14
4: H14-N1-C2-C3 -58°; N1-C2-C3-O4 0°; C2-C3-C5-C6 0°; C5-C6-C7-C8 120°; C6-C7-C8-C9 99° | 2.23
5: H14-N1-C2-C3 -54°; N1-C2-C3-O4 1°; C2-C3-C5-C6 176°; C5-C6-C7-C8 117°; C6-C7-C8-C9 -89° | 3.54

**NCC(=O)/C=C\Cc1ccccc1**

1: H14-N1-C2-C3 -56°; N1-C2-C3-O4 0°; C2-C3-C5-C6 161°; C5-C6-C7-C8 106°; C6-C7-C8-C9 -82° | 0.00
2: H14-N1-C2-C3 -59°; N1-C2-C3-O4 -2°; C2-C3-C5-C6 -170°; C5-C6-C7-C8 -104°; C6-C7-C8-C9 -90° | 0.17
3: H14-N1-C2-C3 56°; N1-C2-C3-O4 0°; C2-C3-C5-C6 -165°; C5-C6-C7-C8 144°; C6-C7-C8-C9 96° | 2.83